Calculated conformers (gas phase, atoms numbered as in the SMILES, hydrogens last, ±0.4 kJ/mol)

c1ccc(CO[C@@H]2C[C@H]3SCNC[C@@H]3CCO2)cc1:

conformer	shape	energy above the lowest (kJ/mol)
1	C3-C4-C5-O6 -114°; C4-C5-O6-C7 91°; C5-O6-C7-C8 -85°; C8 on C9 equatorial; C15 on C14 equatorial	0.0
2	C3-C4-C5-O6 -41°; C4-C5-O6-C7 170°; C5-O6-C7-C8 -174°; C8 on C9 equatorial; C15 on C14 equatorial	0.6
3	C3-C4-C5-O6 140°; C4-C5-O6-C7 -80°; C5-O6-C7-C8 -165°; C8 on C9 equatorial; C15 on C14 equatorial	4.3
4	C3-C4-C5-O6 -28°; C4-C5-O6-C7 -92°; C5-O6-C7-C8 -176°; C8 on C9 equatorial; C15 on C14 equatorial	4.8
5	C3-C4-C5-O6 -132°; C4-C5-O6-C7 73°; C5-O6-C7-C8 -167°; C8 on C9 equatorial; C15 on C14 equatorial	8.0

c1ccc(CO[C@@H]2C[C@H]3SCNC[C@H]3CCO2)cc1:

conformer	shape	energy above the lowest (kJ/mol)
1	C3-C4-C5-O6 -60°; C4-C5-O6-C7 -90°; C5-O6-C7-C8 -178°; C8 on C9 equatorial; C15 on C14 axial	0.0
2	C3-C4-C5-O6 -128°; C4-C5-O6-C7 63°; C5-O6-C7-C8 -179°; C8 on C9 equatorial; C15 on C14 axial	0.2
3	C3-C4-C5-O6 105°; C4-C5-O6-C7 -99°; C5-O6-C7-C8 -175°; C8 on C9 axial; C15 on C14 equatorial	0.3
4	C3-C4-C5-O6 63°; C4-C5-O6-C7 61°; C5-O6-C7-C8 -176°; C8 on C9 axial; C15 on C14 equatorial	1.7
5	C3-C4-C5-O6 -45°; C4-C5-O6-C7 172°; C5-O6-C7-C8 -177°; C8 on C9 equatorial; C15 on C14 axial	5.6

c1ccc(CO[C@@H]2CC[C@@H]3CC[C@H]4CN[C@@H]4[C@@H]32)nc1:

conformer	shape	energy above the lowest (kJ/mol)
1	C3-C4-C5-O6 -13°; C4-C5-O6-C7 -78°; C5-O6-C7-C8 -80°; C9 on C10 equatorial; C14 on C13 equatorial; N15 on C16 equatorial; C7 on C17 axial	0.0
2	C3-C4-C5-O6 15°; C4-C5-O6-C7 79°; C5-O6-C7-C8 -150°; C9 on C10 equatorial; C14 on C13 equatorial; N15 on C16 equatorial; C7 on C17 axial	8.0
3	C3-C4-C5-O6 97°; C4-C5-O6-C7 178°; C5-O6-C7-C8 -141°; C9 on C10 equatorial; C14 on C13 equatorial; N15 on C16 equatorial; C7 on C17 axial	13.4
4	C3-C4-C5-O6 55°; C4-C5-O6-C7 79°; C5-O6-C7-C8 -95°; C9 on C10 equatorial; C14 on C13 equatorial; N15 on C16 equatorial; C7 on C17 axial	14.0

c1ccc(CO[C@@H]2CC[C@H]3CC[C@@H]4CN[C@@H]4[C@H]32)nc1:

conformer	shape	energy above the lowest (kJ/mol)
1	C3-C4-C5-O6 2°; C4-C5-O6-C7 -178°; C5-O6-C7-C8 -74°	0.0
2	C3-C4-C5-O6 -3°; C4-C5-O6-C7 179°; C5-O6-C7-C8 -77°	0.0
3	C3-C4-C5-O6 47°; C4-C5-O6-C7 78°; C5-O6-C7-C8 -80°	3.0
4	C3-C4-C5-O6 128°; C4-C5-O6-C7 -61°; C5-O6-C7-C8 -76°	7.7